# Effects of one substituent (computed, isolated molecules, 298.15 K, ±1.9 kJ/mol)

## Bond dissociation enthalpy

substituent: molecule; product; bond dissociation enthalpy (kJ/mol)
formyl: O=CNC(=S)NCF; [NH]C=O + FCN[C]=S; 423
H: NC(=S)NCF; [NH2] + FCN[C]=S; 397
propargyl: C#CCNC(=S)NCF; C#CC[NH] + FCN[C]=S; 389
dimethylamino: CN(C)NC(=S)NCF; CN(C)[NH] + FCN[C]=S; 318
ethyl: CCNC(=S)NCF; CC[NH] + FCN[C]=S; 389
vinyl: C=CNC(=S)NCF; C=C[NH] + FCN[C]=S; 329
4-cyanophenyl: N#Cc1ccc(NC(=S)NCF)cc1; N#Cc1ccc([NH])cc1 + FCN[C]=S; 325

## Deprotonation enthalpy

substituent: molecule; product; deprotonation enthalpy (kJ/mol)
cyanomethyl: CCC(=O)CCC#N; CCC(=O)[CH-]CC#N; 1479
vinyl: C=CCC(=O)CC; C=C[CH-]C(=O)CC; 1475
acetoxy: CCC(=O)COC(C)=O; CCC(=O)[CH-]OC(C)=O; 1507
trifluoromethyl: CCC(=O)CC(F)(F)F; CCC(=O)[CH-]C(F)(F)F; 1460
fluoro: CCC(=O)CF; CCC(=O)[CH-]F; 1527
methylsulfonyl: CCC(=O)CS(C)(=O)=O; CCC(=O)[CH-]S(C)(=O)=O; 1427
methyl: CCC(=O)CC; C[CH-]C(=O)CC; 1541
H: 2-butanone, CCC(C)=O; [CH2-]C(=O)CC; 1544
4-nitrophenyl: CCC(=O)Cc1ccc([N+](=O)[O-])cc1; CCC(=O)[CH-]c1ccc([N+](=O)[O-])cc1; 1393
carboxy: CCC(=O)CC(=O)O; CCC(=O)[CH-]C(=O)O; 1384
hydroxy: CCC(=O)CO; CCC(=O)[CH-]O; 1516
acetamido: CCC(=O)CNC(C)=O; CCC(=O)[CH-]NC(C)=O; 1477

## Hydration of the carbonyl group with O

substituent: molecule; product; reaction enthalpy (kJ/mol)
H: CC(=O)COC(F)(F)F; CC(O)(O)COC(F)(F)F; -32
acetoxy: CC(=O)OCC(=O)COC(F)(F)F; CC(=O)OCC(O)(O)COC(F)(F)F; -42
methylsulfonyl: CS(=O)(=O)CC(=O)COC(F)(F)F; CS(=O)(=O)CC(O)(O)COC(F)(F)F; -47
hydroxy: O=C(CO)COC(F)(F)F; OCC(O)(O)COC(F)(F)F; -36
isopropenyl: C=C(C)CC(=O)COC(F)(F)F; C=C(C)CC(O)(O)COC(F)(F)F; -28
fluoromethyl: O=C(CCF)COC(F)(F)F; OC(O)(CCF)COC(F)(F)F; -40